## Torsional profiles, computed (isolated molecules, the rest relaxed at each angle, atoms numbered as in the SMILES, hydrogens last, from a machine-learned potential, ±0.4 kJ/mol)

### N#CC[C@@H]1COCO1

C2-C3-C4-C5 angle (degrees)	relative energy (kJ/mol)
0	17
30	7
60	0
90	11
120	25
150	15
180	7
210	11
240	16
270	7
300	1
330	11

### C[C@@H](C#N)C1CC1

C1-C2-C5-C6 angle (degrees)	relative energy (kJ/mol)
0	13
30	18
60	6
90	1
120	9
150	13
180	4
210	0
240	10
270	16
300	9
330	8